Conformers (computed, isolated molecules, atoms numbered as in the SMILES, hydrogens last, machine-learned potential, ±0.004 eV)

C[Si](C)(C)[C@@H]1CSC[C@@H]2CCN(C(N)=O)C[C@H]21

conformer: shape, ΔE (eV)
1: C1-Si2-C5-C6 -151°; C11-N12-C13-N14 26°; N12-C13-N14-H37 34°; Si2 on C5 equatorial; C10 on C9 equatorial; C16 on C17 equatorial, 0.000
2: C1-Si2-C5-C6 -153°; C11-N12-C13-N14 -20°; N12-C13-N14-H37 -166°; Si2 on C5 equatorial; C10 on C9 equatorial; C16 on C17 equatorial, 0.049
3: C1-Si2-C5-C6 -34°; C11-N12-C13-N14 174°; N12-C13-N14-H37 35°; Si2 on C5 equatorial; C10 on C9 equatorial; C16 on C17 equatorial, 0.076
4: C1-Si2-C5-C6 -43°; C11-N12-C13-N14 174°; N12-C13-N14-H37 167°, 0.221

C[Si](C)(C)[C@@H]1CSC[C@H]2CCN(C(N)=O)C[C@@H]21

1: C1-Si2-C5-C6 -28°; C11-N12-C13-N14 171°; N12-C13-N14-H37 166°; Si2 on C5 axial; C10 on C9 equatorial; C16 on C17 equatorial, 0.000
2: C1-Si2-C5-C6 -144°; C11-N12-C13-N14 25°; N12-C13-N14-H37 166°; Si2 on C5 axial; C10 on C9 equatorial; C16 on C17 equatorial, 0.025
3: C1-Si2-C5-C6 56°; C11-N12-C13-N14 -25°; N12-C13-N14-H37 -34°, 0.189
4: C1-Si2-C5-C6 -30°; C11-N12-C13-N14 -179°; N12-C13-N14-H37 32°; Si2 on C5 axial; C10 on C9 equatorial; C16 on C17 equatorial, 0.213
5: C1-Si2-C5-C6 57°; C11-N12-C13-N14 176°; N12-C13-N14-H37 38°, 0.228

C[Si](C)(C)[C@@H]1CSC[C@H]2CCN(C(N)=O)C[C@H]21

1: C1-Si2-C5-C6 180°; C11-N12-C13-N14 29°; N12-C13-N14-H37 166°, 0.000
2: C1-Si2-C5-C6 54°; C11-N12-C13-N14 174°; N12-C13-N14-H37 34°, 0.058
3: C1-Si2-C5-C6 -65°; C11-N12-C13-N14 -20°; N12-C13-N14-H37 -34°, 0.070
4: C1-Si2-C5-C6 -162°; C11-N12-C13-N14 31°; N12-C13-N14-H37 32°, 0.117
5: C1-Si2-C5-C6 92°; C11-N12-C13-N14 179°; N12-C13-N14-H37 -33°; Si2 on C5 axial; C10 on C9 equatorial; C16 on C17 axial, 0.119

CS(=O)(=O)c1ccc(OC[C@@H]2CC[C@@H]3C[C@H]3C2)cc1

1: C1-S2-C5-C6 94°; C7-C8-O9-C10 3°; C8-O9-C10-C11 178°; O9-C10-C11-C12 -62°, 0.000
2: C1-S2-C5-C6 93°; C7-C8-O9-C10 0°; C8-O9-C10-C11 -178°; O9-C10-C11-C12 -175°, 0.005
3: C1-S2-C5-C6 -94°; C7-C8-O9-C10 -2°; C8-O9-C10-C11 -177°; O9-C10-C11-C12 -175°, 0.006
4: C1-S2-C5-C6 86°; C7-C8-O9-C10 179°; C8-O9-C10-C11 179°; O9-C10-C11-C12 63°, 0.006
5: C1-S2-C5-C6 -88°; C7-C8-O9-C10 -180°; C8-O9-C10-C11 -179°; O9-C10-C11-C12 63°, 0.007

CCOc1nc2onnc2cc1Br

1: C1-C2-O3-C4 -180°; C2-O3-C4-N5 0°, 0.000
2: C1-C2-O3-C4 82°; C2-O3-C4-N5 1°, 0.020

O=C(/C=C/c1ccncc1)OCCCl

1: O1-C2-C3-C4 0°; C3-C4-C5-C6 0°; O1-C2-O11-C12 -1°; C2-O11-C12-C13 82°; O11-C12-C13-Cl14 176°, 0.000
2: O1-C2-C3-C4 0°; C3-C4-C5-C6 -177°; O1-C2-O11-C12 0°; C2-O11-C12-C13 78°; O11-C12-C13-Cl14 63°, 0.000
3: O1-C2-C3-C4 1°; C3-C4-C5-C6 -172°; O1-C2-O11-C12 1°; C2-O11-C12-C13 179°; O11-C12-C13-Cl14 -67°, 0.017
4: O1-C2-C3-C4 1°; C3-C4-C5-C6 -175°; O1-C2-O11-C12 0°; C2-O11-C12-C13 179°; O11-C12-C13-Cl14 -179°, 0.021